## Calculated electron affinities of radicals (isolated molecules, 298.15 K, ±1.8 kJ/mol)

radical: anion | electron affinity (kJ/mol)
[C]#CCNCC#C: [C-]#CCNCC#C | 306.6
C#CC[N]CC#C: C#CC[N-]CC#C | 130.9
[O]CCC(Br)Cc1ccc(C(F)(F)F)cc1: [O-]CCC(Br)Cc1ccc(C(F)(F)F)cc1 | 263.0